**Conformers, computed (gas phase, atoms numbered as in the SMILES, hydrogens last, from a machine-learned potential, ±0.4 kJ/mol)**

CC(C)[C@@H]1CC[C@@H](N)C1:

conformer: shape | ΔE (kJ/mol)
- 1: C1-C2-C4-C5 -61°; C6-C7-N8-H23 -66° | 0.0
- 2: C1-C2-C4-C5 -178°; C6-C7-N8-H23 -65° | 2.7
- 3: C1-C2-C4-C5 -62°; C6-C7-N8-H23 -62° | 4.0
- 4: C1-C2-C4-C5 176°; C6-C7-N8-H23 172° | 4.3
- 5: C1-C2-C4-C5 -62°; C6-C7-N8-H23 176° | 5.9

CC(C)[C@@H]1CC[C@H](OC(F)(F)F)C1:

- 1: C1-C2-C4-C5 -56°; C6-C7-O8-C9 150°; C7-O8-C9-F10 56° | 0.0
- 2: C1-C2-C4-C5 -61°; C6-C7-O8-C9 88°; C7-O8-C9-F10 -176° | 2.1
- 3: C1-C2-C4-C5 -178°; C6-C7-O8-C9 97°; C7-O8-C9-F10 -176° | 5.9
- 4: C1-C2-C4-C5 58°; C6-C7-O8-C9 158°; C7-O8-C9-F10 -62° | 7.0
- 5: C1-C2-C4-C5 -61°; C6-C7-O8-C9 83°; C7-O8-C9-F10 -61° | 7.7

CC(C)[C@@H]1CC[C@@H](Oc2ccccc2)C1:

- 1: C1-C2-C4-C5 -59°; C6-C7-O8-C9 -75°; C7-O8-C9-C10 0° | 0.0
- 2: C1-C2-C4-C5 -60°; C6-C7-O8-C9 -172°; C7-O8-C9-C10 5° | 1.0
- 3: C1-C2-C4-C5 176°; C6-C7-O8-C9 -173°; C7-O8-C9-C10 -176° | 1.2
- 4: C1-C2-C4-C5 58°; C6-C7-O8-C9 -173°; C7-O8-C9-C10 -177° | 4.7
- 5: C1-C2-C4-C5 -180°; C6-C7-O8-C9 -75°; C7-O8-C9-C10 179° | 4.7

CC(C)[C@@H]1CC[C@H](P(C)C)C1:

- 1: C1-C2-C4-C5 177°; C6-C7-P8-C9 172° | 0.0
- 2: C1-C2-C4-C5 176°; C6-C7-P8-C9 -46° | 4.2
- 3: C1-C2-C4-C5 176°; C6-C7-P8-C9 -171° | 5.4
- 4: C1-C2-C4-C5 -174°; C6-C7-P8-C9 173° | 5.5
- 5: C1-C2-C4-C5 61°; C6-C7-P8-C9 71° | 5.7